Calculated electron affinities of radicals (isolated molecules, 298.15 K, machine-learned potential, ±0.02 eV):

radical	anion	electron affinity (eV)
[NH]Cc1nccc(O)n1	[NH-]Cc1nccc(O)n1	1.093
NCc1nccc([O])n1	NCc1nccc([O-])n1	3.514